## Computed conformers of NC(=O)[C@H]1CC[C@H]2CNC[C@H]2[C@H]1C(=O)O (isolated molecules, atoms numbered as in the SMILES, hydrogens last, ±0.4 kJ/mol)

conformer,shape,relative energy (kJ/mol)
1,H16-N1-C2-O3 161°; N1-C2-C4-C5 -40°; C11-C12-C13-O14 98°; C12-C13-O15-H31 177°; C2 on C4 equatorial; C8 on C7 axial; C10 on C11 equatorial; C13 on C12 axial; hydrogen bond N1-H···O14 2.15 Å,0.0
2,H16-N1-C2-O3 -160°; N1-C2-C4-C5 -116°; C11-C12-C13-O14 -174°; C12-C13-O15-H31 1°; hydrogen bond N1-H···O14 1.84 Å; hydrogen bond O15-H···N9 1.69 Å,1.8
3,H16-N1-C2-O3 162°; N1-C2-C4-C5 18°; C11-C12-C13-O14 100°; C12-C13-O15-H31 -176°; C2 on C4 equatorial; C8 on C7 axial; C10 on C11 equatorial; C13 on C12 axial,2.5
4,H16-N1-C2-O3 9°; N1-C2-C4-C5 -36°; C11-C12-C13-O14 95°; C12-C13-O15-H31 -179°; C2 on C4 equatorial; C8 on C7 axial; C10 on C11 equatorial; C13 on C12 axial; hydrogen bond N1-H···O14 2.25 Å,3.9
5,H16-N1-C2-O3 162°; N1-C2-C4-C5 174°; C11-C12-C13-O14 -5°; C12-C13-O15-H31 174°; C2 on C4 axial; C8 on C7 equatorial; C10 on C11 axial; C13 on C12 equatorial,6.2